## Geometry (calculated, gas phase, Å, at the energy minimum)

### CO[C@@]1(C(N)=O)[C@@H](NO)C[C@@H]2CC[C@@H]21, C9H16N2O3

30
CO[C@@]1(C(N)=O)[C@@H](NO)C[C@@H]2CC[C@@H]21 C9H16N2O3
C -0.105 -2.891 -0.168
O 0.450 -1.640 -0.541
C 0.035 -0.525 0.251
C 0.183 -0.865 1.741
N 1.444 -0.791 2.220
O -0.773 -1.219 2.408
C 0.897 0.648 -0.257
N 2.305 0.273 -0.304
O 3.018 1.376 -0.893
C 0.244 1.017 -1.593
C -1.254 0.850 -1.344
C -1.923 1.989 -0.535
C -1.936 1.094 0.728
C -1.379 -0.088 -0.101
H -1.192 -2.849 -0.103
H 0.289 -3.229 0.792
H 0.184 -3.593 -0.945
H 2.193 -0.496 1.610
H 1.609 -1.059 3.173
H 0.809 1.476 0.450
H 2.390 -0.471 -0.990
H 3.699 1.560 -0.244
H 0.583 0.308 -2.350
H 0.515 2.019 -1.919
H -1.790 0.551 -2.241
H -1.336 2.905 -0.462
H -2.917 2.245 -0.893
H -2.913 0.911 1.166
H -1.273 1.425 1.526
H -2.058 -0.931 -0.180

Rotational constants (GHz): 0.771, 0.747, 0.539

### CO[C@@]1(C(N)=O)[C@@H](NO)C[C@@H]2CC[C@H]21, C9H16N2O3

30
CO[C@@]1(C(N)=O)[C@@H](NO)C[C@@H]2CC[C@H]21 C9H16N2O3
C 2.001 -1.519 0.219
O 0.956 -0.777 0.832
C -0.140 -0.521 -0.025
C -0.730 -1.816 -0.598
N -0.897 -2.812 0.304
O -1.011 -1.925 -1.779
C -1.226 0.265 0.860
N -1.018 0.168 2.298
O -1.233 -1.199 2.715
C -1.164 1.782 0.457
C 0.142 1.831 -0.304
C 0.685 2.508 -1.587
C 1.289 1.107 -1.937
C 0.131 0.538 -1.078
H 2.837 -1.504 0.912
H 2.303 -1.071 -0.728
H 1.693 -2.551 0.044
H -1.400 -3.624 -0.007
H -0.884 -2.582 1.285
H -2.214 -0.147 0.657
H -0.023 0.286 2.466
H -1.942 -1.106 3.354
H -2.007 2.022 -0.190
H -1.226 2.403 1.349
H 0.975 1.785 0.405
H 1.367 3.347 -1.477
H -0.115 2.764 -2.281
H 2.262 0.994 -1.462
H 1.341 0.807 -2.980
H -0.752 0.545 -1.724

Rotational constants (GHz): 0.931, 0.655, 0.524

### CO[C@@]1(C(N)=O)[C@@H](NO)C[C@H]2CC[C@@H]21, C9H16N2O3

30
CO[C@@]1(C(N)=O)[C@@H](NO)C[C@H]2CC[C@@H]21 C9H16N2O3
C -2.133 0.871 -1.336
O -1.111 -0.111 -1.368
C -0.431 -0.228 -0.131
C -1.316 -0.880 0.928
N -2.188 -1.792 0.433
O -1.217 -0.614 2.114
C 0.845 -1.174 -0.383
N 0.899 -1.797 -1.688
O -0.169 -2.768 -1.764
C 2.123 -0.330 -0.106
C 1.556 0.611 0.936
C 1.746 2.081 1.390
C 0.182 2.173 1.369
C 0.259 1.053 0.303
H -2.579 0.892 -2.325
H -2.898 0.619 -0.599
H -1.723 1.855 -1.101
H -2.046 -2.126 -0.505
H -2.659 -2.379 1.098
H 0.811 -1.982 0.347
H 0.610 -1.104 -2.371
H 0.308 -3.578 -1.953
H 2.426 0.209 -1.007
H 2.941 -0.977 0.205
H 1.305 0.039 1.833
H 2.182 2.699 0.605
H 2.257 2.261 2.333
H -0.245 1.812 2.300
H -0.270 3.120 1.080
H 0.536 1.544 -0.639

Rotational constants (GHz): 0.937, 0.644, 0.535